**Computed conformers (isolated molecules, atoms numbered as in the SMILES, hydrogens last, ±0.4 kJ/mol)**

COC[C@H]1CC[C@@H](COC)CC1

conformer  shape                                                                                                          energy above the lowest (kJ/mol)
1          C1-O2-C3-C4 -180°; O2-C3-C4-C5 -66°; C6-C7-C8-O9 -63°; C7-C8-O9-C10 178°; C3 on C4 axial; C8 on C7 equatorial  0.00
2          C1-O2-C3-C4 -179°; O2-C3-C4-C5 -63°; C6-C7-C8-O9 86°; C7-C8-O9-C10 -72°; C3 on C4 axial; C8 on C7 equatorial   13.01
3          C1-O2-C3-C4 -179°; O2-C3-C4-C5 65°; C6-C7-C8-O9 -58°; C7-C8-O9-C10 178°                                        13.05
4          C1-O2-C3-C4 -178°; O2-C3-C4-C5 58°; C6-C7-C8-O9 -179°; C7-C8-O9-C10 -177°                                      13.72
5          C1-O2-C3-C4 180°; O2-C3-C4-C5 -65°; C6-C7-C8-O9 -179°; C7-C8-O9-C10 -177°                                      14.18

COC[C@H]1CC[C@H](COC)CC1

conformer  shape                                                                                                               energy above the lowest (kJ/mol)
1          C1-O2-C3-C4 -179°; O2-C3-C4-C5 62°; C6-C7-C8-O9 175°; C7-C8-O9-C10 179°; C3 on C4 equatorial; C8 on C7 equatorial   0.00
2          C1-O2-C3-C4 179°; O2-C3-C4-C5 176°; C6-C7-C8-O9 -62°; C7-C8-O9-C10 -179°; C3 on C4 equatorial; C8 on C7 equatorial  1.70
3          C1-O2-C3-C4 180°; O2-C3-C4-C5 -63°; C6-C7-C8-O9 -62°; C7-C8-O9-C10 180°; C3 on C4 equatorial; C8 on C7 equatorial   2.69
4          C1-O2-C3-C4 77°; O2-C3-C4-C5 57°; C6-C7-C8-O9 175°; C7-C8-O9-C10 179°; C3 on C4 equatorial; C8 on C7 equatorial     4.59
5          C1-O2-C3-C4 -180°; O2-C3-C4-C5 62°; C6-C7-C8-O9 56°; C7-C8-O9-C10 70°; C3 on C4 equatorial; C8 on C7 equatorial     4.74

COC[C@H]1CC[C@H](N(C)C)CC1

conformer  shape                                                                                             energy above the lowest (kJ/mol)
1          C1-O2-C3-C4 180°; O2-C3-C4-C5 176°; C6-C7-N8-C9 -73°; C3 on C4 equatorial; N8 on C7 equatorial    0.00
2          C1-O2-C3-C4 -180°; O2-C3-C4-C5 176°; C6-C7-N8-C9 -179°; C3 on C4 equatorial; N8 on C7 equatorial  0.16
3          C1-O2-C3-C4 180°; O2-C3-C4-C5 -62°; C6-C7-N8-C9 73°; C3 on C4 equatorial; N8 on C7 equatorial     1.38
4          C1-O2-C3-C4 -71°; O2-C3-C4-C5 -178°; C6-C7-N8-C9 -72°; C3 on C4 equatorial; N8 on C7 equatorial   4.23
5          C1-O2-C3-C4 -71°; O2-C3-C4-C5 -177°; C6-C7-N8-C9 180°; C3 on C4 equatorial; N8 on C7 equatorial   4.28

COC[C@H]1CC[C@@H](N)CC1

conformer  shape                                                                                        energy above the lowest (kJ/mol)
1          C1-O2-C3-C4 -178°; O2-C3-C4-C5 63°; C6-C7-N8-H22 -178°; C3 on C4 equatorial; N8 on C7 axial  0.00
2          C1-O2-C3-C4 179°; O2-C3-C4-C5 -62°; C6-C7-N8-H22 62°; C3 on C4 equatorial; N8 on C7 axial    3.05
3          C1-O2-C3-C4 70°; O2-C3-C4-C5 57°; C6-C7-N8-H22 -178°; C3 on C4 equatorial; N8 on C7 axial    4.36
4          C1-O2-C3-C4 70°; O2-C3-C4-C5 55°; C6-C7-N8-H22 -178°; C3 on C4 equatorial; N8 on C7 axial    7.52

COC[C@H]1CC[C@H](OC(C)=O)CC1

conformer  shape                                                                                                              energy above the lowest (kJ/mol)
1          C1-O2-C3-C4 180°; O2-C3-C4-C5 61°; C6-C7-O8-C9 157°; C7-O8-C9-C10 179°; C3 on C4 equatorial; O8 on C7 equatorial   0.00
2          C1-O2-C3-C4 180°; O2-C3-C4-C5 -62°; C6-C7-O8-C9 82°; C7-O8-C9-C10 -179°; C3 on C4 equatorial; O8 on C7 equatorial  1.46
3          C1-O2-C3-C4 70°; O2-C3-C4-C5 54°; C6-C7-O8-C9 157°; C7-O8-C9-C10 179°; C3 on C4 equatorial; O8 on C7 equatorial    4.58
4          C1-O2-C3-C4 75°; O2-C3-C4-C5 57°; C6-C7-O8-C9 82°; C7-O8-C9-C10 -179°; C3 on C4 equatorial; O8 on C7 equatorial    5.10
5          C1-O2-C3-C4 179°; O2-C3-C4-C5 175°; C6-C7-O8-C9 -64°; C7-O8-C9-C10 180°; C3 on C4 equatorial; O8 on C7 equatorial  11.70

COC[C@H]1CC[C@@H](Oc2ccccc2)CC1

conformer  shape                                                                                                         energy above the lowest (kJ/mol)
1          C1-O2-C3-C4 180°; O2-C3-C4-C5 175°; C6-C7-O8-C9 -163°; C7-O8-C9-C10 6°; C3 on C4 axial; O8 on C7 equatorial   0.00
2          C1-O2-C3-C4 -180°; O2-C3-C4-C5 176°; C6-C7-O8-C9 -78°; C7-O8-C9-C10 -3°; C3 on C4 axial; O8 on C7 equatorial  0.11
3          C1-O2-C3-C4 68°; O2-C3-C4-C5 52°; C6-C7-O8-C9 -68°; C7-O8-C9-C10 126°; C3 on C4 equatorial; O8 on C7 axial    3.88
4          C1-O2-C3-C4 69°; O2-C3-C4-C5 52°; C6-C7-O8-C9 -76°; C7-O8-C9-C10 176°; C3 on C4 axial; O8 on C7 equatorial    4.75
5          C1-O2-C3-C4 68°; O2-C3-C4-C5 53°; C6-C7-O8-C9 -162°; C7-O8-C9-C10 5°; C3 on C4 axial; O8 on C7 equatorial     4.88